Conformers (calculated, isolated molecules, atoms numbered as in the SMILES, hydrogens last, machine-learned potential, ±0.4 kJ/mol)

C#CCCC(=O)O/N=C/CC=C

conformer  shape                                                                                         ΔE (kJ/mol)
1          C2-C3-C4-C5 -180°; C3-C4-C5-O6 1°; C4-C5-O7-N8 -178°; C5-O7-N8-C9 -178°; N8-C9-C10-C11 -117°  0.00
2          C2-C3-C4-C5 179°; C3-C4-C5-O6 1°; C4-C5-O7-N8 -1°; C5-O7-N8-C9 177°; N8-C9-C10-C11 121°       1.78
3          C2-C3-C4-C5 -69°; C3-C4-C5-O6 -30°; C4-C5-O7-N8 176°; C5-O7-N8-C9 177°; N8-C9-C10-C11 -114°   2.77
4          C2-C3-C4-C5 70°; C3-C4-C5-O6 34°; C4-C5-O7-N8 -173°; C5-O7-N8-C9 -165°; N8-C9-C10-C11 -113°   2.84

C#CCCC(=O)O/N=C\CC=C

conformer  shape                                                                                      ΔE (kJ/mol)
1          C2-C3-C4-C5 179°; C3-C4-C5-O6 1°; C4-C5-O7-N8 -1°; C5-O7-N8-C9 178°; N8-C9-C10-C11 81°     0.00
2          C2-C3-C4-C5 -180°; C3-C4-C5-O6 -1°; C4-C5-O7-N8 1°; C5-O7-N8-C9 -180°; N8-C9-C10-C11 99°   1.89
3          C2-C3-C4-C5 179°; C3-C4-C5-O6 1°; C4-C5-O7-N8 -1°; C5-O7-N8-C9 180°; N8-C9-C10-C11 89°     2.46
4          C2-C3-C4-C5 179°; C3-C4-C5-O6 1°; C4-C5-O7-N8 -180°; C5-O7-N8-C9 179°; N8-C9-C10-C11 -89°  3.24
5          C2-C3-C4-C5 73°; C3-C4-C5-O6 10°; C4-C5-O7-N8 -3°; C5-O7-N8-C9 176°; N8-C9-C10-C11 82°     3.89

C[N@@]1[C@@H](F)[C@@]1(OC(F)(F)F)S[C@@H](CCO)SCC(=O)c1cnco1

conformer  shape                                                                                                                                  ΔE (kJ/mol)
1          C3-C5-O6-C7 -138°; C5-O6-C7-F8 42°; C3-C5-S11-C12 -58°; C5-S11-C12-C13 118°; S11-C12-C13-C14 -159°                                     0.00
2          C3-C5-O6-C7 -115°; C5-O6-C7-F8 -153°; C3-C5-S11-C12 -95°; C5-S11-C12-C13 63°; S11-C12-C13-C14 -118°; hydrogen bond O15-H···O19 1.96 Å  0.61
3          C3-C5-O6-C7 -148°; C5-O6-C7-F8 32°; C3-C5-S11-C12 -91°; C5-S11-C12-C13 38°; S11-C12-C13-C14 -178°                                      4.27
4          C3-C5-O6-C7 23°; C5-O6-C7-F8 -69°; C3-C5-S11-C12 -92°; C5-S11-C12-C13 72°; S11-C12-C13-C14 -177°                                       7.97
5          C3-C5-O6-C7 -91°; C5-O6-C7-F8 -48°; C3-C5-S11-C12 165°; C5-S11-C12-C13 153°; S11-C12-C13-C14 -78°                                      8.15

C[N@@]1[C@@H](F)[C@@]1(OC(F)(F)F)S[C@H](CCO)SCC(=O)c1cnco1

conformer  shape                                                                                                ΔE (kJ/mol)
1          C3-C5-O6-C7 -115°; C5-O6-C7-F8 -34°; C3-C5-S11-C12 -94°; C5-S11-C12-C13 -169°; S11-C12-C13-C14 175°  0.00
2          C3-C5-O6-C7 -115°; C5-O6-C7-F8 -33°; C3-C5-S11-C12 -96°; C5-S11-C12-C13 -156°; S11-C12-C13-C14 69°   8.34
3          C3-C5-O6-C7 79°; C5-O6-C7-F8 80°; C3-C5-S11-C12 164°; C5-S11-C12-C13 -70°; S11-C12-C13-C14 -64°      11.84
4          C3-C5-O6-C7 -119°; C5-O6-C7-F8 90°; C3-C5-S11-C12 -68°; C5-S11-C12-C13 -78°; S11-C12-C13-C14 170°    12.11
5          C3-C5-O6-C7 -120°; C5-O6-C7-F8 -151°; C3-C5-S11-C12 -64°; C5-S11-C12-C13 -65°; S11-C12-C13-C14 -59°  16.16